Calculated conformers (gas phase, atoms numbered as in the SMILES, hydrogens last, machine-learned potential, ±0.4 kJ/mol)

**N#CC[C@@H]1C(=O)N[C@H]1c1ccc(C#N)cc1**

conformer: shape | relative energy (kJ/mol)
1: C2-C3-C4-C5 164°; N7-C8-C9-C10 17° | 0.00
2: C2-C3-C4-C5 58°; N7-C8-C9-C10 -152° | 2.64
3: C2-C3-C4-C5 -79°; N7-C8-C9-C10 31° | 13.08

**N#CC[C@@H]1NC(=O)[C@H]1[C@@H]1CO1**

1: C2-C3-C4-N5 172°; C6-C8-C9-C10 140° | 0.00
2: C2-C3-C4-N5 -65°; C6-C8-C9-C10 -108° | 2.55
3: C2-C3-C4-N5 54°; C6-C8-C9-C10 -110° | 5.84

**N#CC[C@@H]1NC(=O)[C@H]1[C@H]1CO1**

1: C2-C3-C4-N5 169°; C6-C8-C9-C10 -28° | 0.00
2: C2-C3-C4-N5 -66°; C6-C8-C9-C10 -27° | 0.79
3: C2-C3-C4-N5 57°; C6-C8-C9-C10 -26° | 2.70
4: C2-C3-C4-N5 -65°; C6-C8-C9-C10 73° | 5.61

**N#CC[C@@H]1NC(=O)[C@H]1C=O**

1: C2-C3-C4-N5 -65°; C6-C8-C9-O10 106° | 0.00
2: C2-C3-C4-N5 57°; C6-C8-C9-O10 106° | 0.97
3: C2-C3-C4-N5 169°; C6-C8-C9-O10 94° | 2.83